Bonds broken and formed (computed, isolated molecules, 298.15 K, bond dissociation enthalpies in kJ/mol, ±2 kJ/mol):

COc1nc(OC(C)=O)c[nH]1 + [H][H] -> CC(=O)Oc1c[nH]cn1 + CO
Broken: C-O in COc1nc(OC(C)=O)c[nH]1 462.1, H-H in [H][H] 435.4
Formed: C-H in CC(=O)Oc1c[nH]cn1 491.9, O-H in CO 438.1
ΔH = 897.5 - 930.0 = -32.5 kJ/mol